Bonds broken and formed (computed, gas phase, 298.15 K, bond dissociation enthalpies in kJ/mol, ±3 kJ/mol):

CC(C)CNS(=O)(=O)c1cccc(C(C)C)c1 + Cl → CC(C)CNS(=O)(=O)c1cc(C(C)C)ccc1Cl + [H][H]: ΔH 71 kJ/mol
  broken: C-H in CC(C)CNS(=O)(=O)c1cccc(C(C)C)c1 478, Cl-H in Cl 431
  formed: C-Cl in CC(C)CNS(=O)(=O)c1cc(C(C)C)ccc1Cl 403, H-H in [H][H] 435